Computed forces (±0.2 kcal/mol/Å), one bond to hydrogen stretched or pressed. Atoms in the order of the SMILES, hydrogens last

| molecule | bond | relaxed length (Å) | length (Å) | force on H, away from its neighbour (kcal/mol/Å) | energy above the relaxed shape (kcal/mol) |
| --- | --- | --- | --- | --- | --- |
| CSCCC(F)(F)F | C3–H13 | 1.090 | 1.003 | 84.9 | 3.4 |